Conformers of CCCCc1cccc(C(C)(C)C)c1, computed (gas phase, atoms numbered as in the SMILES, hydrogens last, ±0.4 kJ/mol)

| conformer | shape | relative energy (kJ/mol) |
| --- | --- | --- |
| 1 | C1-C2-C3-C4 179°; C2-C3-C4-C5 64°; C3-C4-C5-C6 -106°; C8-C9-C10-C11 -1° | 0.0 |
| 2 | C1-C2-C3-C4 179°; C2-C3-C4-C5 -64°; C3-C4-C5-C6 107°; C8-C9-C10-C11 2° | 0.0 |
| 3 | C1-C2-C3-C4 -180°; C2-C3-C4-C5 62°; C3-C4-C5-C6 -108°; C8-C9-C10-C11 -180° | 0.1 |
| 4 | C1-C2-C3-C4 180°; C2-C3-C4-C5 179°; C3-C4-C5-C6 -91°; C8-C9-C10-C11 -1° | 0.1 |
| 5 | C1-C2-C3-C4 62°; C2-C3-C4-C5 59°; C3-C4-C5-C6 67°; C8-C9-C10-C11 180° | 1.4 |